Calculated positions (Å) and forces (eV/Å, ±0.009), distorted molecules. Atoms in the order of the SMILES, hydrogens last

COCC[C@@H](C)OC(=O)Cc1ccco1

Energy above the relaxed shape: 7.828 eV

31
positions, forces
C 1.636 -2.343 0.673 6.390 7.156 3.117
O 0.466 -2.099 1.134 -5.766 4.505 3.969
C 0.428 -0.668 1.926 -4.230 -1.940 -7.719
C -1.116 -0.367 2.140 5.174 -1.520 3.198
C -1.888 -0.267 0.999 -3.559 0.199 -5.994
C -3.256 0.276 1.215 -2.762 -7.780 -3.110
O -1.352 0.794 -0.031 2.186 0.825 11.017
C -1.342 0.548 -1.169 -6.465 -3.751 -13.481
O -2.266 -0.283 -1.754 4.620 2.751 2.341
C -0.628 1.551 -2.120 1.565 2.068 3.642
C 0.894 1.243 -1.899 -7.352 3.652 0.939
C 1.681 0.463 -2.452 4.621 -6.213 -7.097
C 2.964 0.645 -1.856 1.963 -2.237 -0.050
C 2.767 1.440 -0.756 -4.637 -4.217 -8.625
O 1.477 1.796 -0.903 -0.239 4.089 5.332
H 2.398 -2.348 1.584 -0.606 -0.035 -1.699
H 1.606 -3.215 0.357 0.320 -7.962 -3.584
H 2.023 -1.579 -0.059 -0.185 -0.736 0.286
H 0.902 -0.725 2.785 2.628 -0.460 3.843
H 0.822 0.044 1.122 -0.188 -0.818 1.502
H -0.990 0.557 2.610 -0.553 1.777 1.092
H -1.516 -1.087 2.895 0.095 0.502 -0.876
H -2.009 -1.205 0.380 0.589 1.080 0.624
H -3.691 -0.655 1.868 0.197 2.374 -1.408
H -3.346 1.085 1.720 -0.143 5.319 3.518
H -3.906 0.390 0.227 1.638 -0.611 2.029
H -0.827 2.736 -1.495 0.549 -3.507 -2.345
H -0.930 1.512 -3.176 -0.024 -0.041 0.790
H 1.440 -0.175 -3.385 0.615 1.179 1.833
H 3.851 0.047 -2.221 -0.986 1.108 0.868
H 3.348 1.757 -0.105 4.544 3.242 6.047

C[S@@](=O)CC(=O)C(=O)CCC(=O)O

Energy above the relaxed shape: 3.337 eV

23
positions, forces
C 1.848 -3.042 -0.079 0.018 0.178 -0.070
S 0.152 -2.523 0.182 -0.559 0.091 0.473
O 0.121 -1.937 1.552 0.067 -0.149 -0.175
C 0.235 -1.145 -0.995 4.570 -1.385 -0.935
C -0.708 -0.183 -0.987 -12.767 -3.984 4.282
O -2.106 -0.784 -0.602 6.216 3.010 -1.852
C -0.914 1.163 -1.275 1.254 2.201 0.166
O -0.350 1.437 -2.309 0.206 1.209 -1.710
C -1.520 2.166 -0.328 -0.391 -0.308 0.023
C -0.453 2.605 0.700 0.046 -0.042 -0.053
C 0.261 1.388 1.232 -0.142 -0.084 0.122
O 1.392 1.087 0.924 0.044 -0.036 -0.066
O -0.539 0.624 1.970 0.103 0.101 0.014
H 2.024 -3.876 0.596 -0.061 0.001 0.006
H 1.972 -3.362 -1.112 0.008 -0.009 -0.015
H 2.507 -2.212 0.163 0.024 -0.004 0.002
H 1.114 -0.539 -0.781 1.086 -0.615 -0.081
H 0.313 -1.568 -1.998 0.255 -0.180 -0.049
H -2.361 1.703 0.186 0.036 0.019 -0.009
H -1.859 3.027 -0.899 0.023 -0.061 -0.045
H -0.941 3.140 1.512 -0.017 -0.011 -0.026
H 0.285 3.246 0.227 0.019 0.014 0.005
H -0.151 -0.279 2.031 -0.039 0.041 -0.004

N#Cc1ccc(/C=C\[C@@H]2C[C@@H]2C(N)=O)cc1

Energy above the relaxed shape: 0.512 eV

28
positions, forces
N -3.622 -1.330 -4.900 -0.075 -0.008 -0.189
C -3.138 -1.269 -3.851 0.047 -0.020 0.263
C -2.545 -1.197 -2.552 0.676 0.161 0.904
C -1.710 -0.119 -2.199 -1.169 0.692 -2.826
C -1.133 -0.022 -0.977 1.084 1.463 0.393
C -1.286 -1.026 -0.067 0.194 -0.102 1.687
C -0.704 -0.958 1.292 1.052 0.221 0.420
C 0.537 -0.501 1.621 -0.361 -0.138 -1.880
C 1.593 -0.080 0.625 -1.507 -0.455 0.643
C 3.004 -0.046 1.054 1.447 -0.372 0.122
C 2.311 1.259 0.777 -0.127 0.419 -0.013
C 1.963 2.137 1.965 0.282 -0.341 -2.908
N 1.627 3.416 1.670 0.132 0.657 -1.123
O 1.954 1.668 3.051 -0.124 -0.565 2.829
C -2.110 -2.081 -0.407 0.213 -2.724 3.863
C -2.736 -2.201 -1.575 -1.056 -0.115 -3.274
H -1.586 0.686 -2.957 -0.021 -0.646 0.737
H -0.568 0.881 -0.714 -0.194 -0.465 -0.140
H -1.301 -1.346 2.116 -0.036 0.046 -0.290
H 0.864 -0.491 2.630 -0.012 -0.018 0.814
H 1.372 -0.386 -0.395 0.222 0.166 0.167
H 3.769 -0.397 0.334 -0.597 0.385 0.564
H 3.247 -0.249 2.116 -0.364 0.191 -0.813
H 2.509 1.755 -0.161 0.147 0.069 -0.042
H 1.765 3.792 0.722 -0.151 -0.412 1.134
H 1.475 4.052 2.431 -0.015 0.036 -0.013
H -2.251 -2.930 0.377 0.279 1.620 -1.430
H -3.313 -3.078 -1.870 0.035 0.254 0.403

Cc1ccc(NC(=O)O)cc1

Energy above the relaxed shape: 1.515 eV

20
positions, forces
C -3.372 -0.161 -0.826 -2.236 2.706 -2.047
C -2.015 -0.065 -0.440 3.637 2.704 3.229
C -1.015 -0.685 -1.068 4.214 -0.633 0.530
C 0.459 -0.627 -0.678 -5.627 0.175 -0.681
C 0.841 0.101 0.367 -3.556 2.423 1.194
N 2.073 0.279 0.824 2.821 0.633 1.380
C 3.160 -0.333 0.333 1.585 1.506 2.783
O 3.237 -1.089 -0.557 0.167 -1.767 -2.304
O 4.251 0.042 1.119 1.740 -1.271 -2.026
C -0.155 0.920 1.045 -2.362 -1.410 -1.415
C -1.524 0.807 0.659 2.623 -1.701 -1.375
H -3.882 -0.856 -0.256 -1.156 -1.867 0.629
H -3.956 0.784 -0.658 0.720 -0.556 0.007
H -3.415 -0.280 -1.925 -0.354 -0.616 0.632
H -1.212 -1.330 -1.877 -0.242 -0.644 -0.972
H 1.064 -1.223 -1.221 2.005 -1.603 -1.556
H 2.248 0.933 1.581 -0.197 -0.370 -0.356
H 5.062 -0.375 0.626 -2.279 1.127 1.451
H 0.087 1.566 1.886 0.148 -0.123 -0.251
H -2.189 1.401 1.165 -1.651 1.288 1.147